# Calculated bonds broken and formed (gas phase, 298.15 K, bond dissociation enthalpies in kJ/mol, from a machine-learned potential, ±2 kJ/mol)

CNc1cccc(C(C)(C)C)c1 + F → CC(C)(C)c1cccc(NCF)c1 + [H][H]
Broken: C-H in CNc1cccc(C(C)(C)C)c1 382.0, F-H in F 570.3
Formed: C-F in CC(C)(C)c1cccc(NCF)c1 457.8, H-H in [H][H] 435.4
ΔH = 952.3 - 893.2 = 59.1 kJ/mol